# Reaction energies, computed (gas phase, 298.15 K, ±0.03 eV)

{"reaction": "CC(C)CC=CC(=O)CF + CN → CN=C(C=CCC(C)C)CF + O", "reaction_enthalpy_ev": -0.060, "delta_g_ev": 0.013, "log10_k": -0.2}
{"reaction": "CC(C)CC=CC(=O)CN + [H][H] → CC(C)CCCC(=O)CN", "reaction_enthalpy_ev": -1.143, "delta_g_ev": -0.752, "log10_k": 12.7}
{"reaction": "CC(C)CC=CC(=O)CN(C)C + C#N → CC(C)CC=CC(O)(C#N)CN(C)C", "reaction_enthalpy_ev": -0.359, "delta_g_ev": 0.151, "log10_k": -2.6}